**Computed bond dissociation enthalpies (isolated molecules, 298.15 K, ±2 kJ/mol)**

C#COB(O)c1cc(Cl)c2c(CN)nccc2c1

| bond | radicals formed | bond dissociation enthalpy (kJ/mol) |
| --- | --- | --- |
| C-H | C#COB(O)c1cc(Cl)c2c([CH]N)nccc2c1 + [H] | 304 |
| C-N | C#COB(O)c1cc(Cl)c2c([CH2])nccc2c1 + [NH2] | 308 |
| C-C | C#COB(O)c1cc(Cl)c2[c]nccc2c1 + [CH2]N | 360 |
| C-Cl | C#COB(O)c1c[c]c2c(CN)nccc2c1 + [Cl] | 378 |
| N-H | C#COB(O)c1cc(Cl)c2c(C[NH])nccc2c1 + [H] | 417 |
| B-O | C#C[O] + NCc1nccc2cc([B]O)cc(Cl)c12 | 434 |
| C-H | C#COB(O)c1cc(Cl)c2c(CN)n[c]cc2c1 + [H] | 453 |
| C-H | C#COB(O)c1[c]c2ccnc(CN)c2c(Cl)c1 + [H] | 476 |
| C-H | C#COB(O)c1cc(Cl)c2c(CN)nc[c]c2c1 + [H] | 477 |
| C-H | C#COB(O)c1[c]c(Cl)c2c(CN)nccc2c1 + [H] | 478 |
| O-H | C#COB([O])c1cc(Cl)c2c(CN)nccc2c1 + [H] | 500 |
| C-O | [C]#C + NCc1nccc2cc(B([O])O)cc(Cl)c12 | 507 |
| C-B | C#CO[B]O + NCc1nccc2c[c]cc(Cl)c12 | 517 |
| C-H | [C]#COB(O)c1cc(Cl)c2c(CN)nccc2c1 + [H] | 543 |
| B-O | C#CO[B]c1cc(Cl)c2c(CN)nccc2c1 + [OH] | 645 |

C=CCC#CN(C)C

| bond | radicals formed | bond dissociation enthalpy (kJ/mol) |
| --- | --- | --- |
| C-N | C=CCC#C[N]C + [CH3] | 279 |
| C-H | C=C[CH]C#CN(C)C + [H] | 321 |
| C-C | [CH]=C + [CH2]C#CN(C)C | 362 |
| C-C | [CH2]C=C + [C]#CN(C)C | 370 |
| C-H | [CH2]N(C)C#CCC=C + [H] | 391 |
| C-H | C=[C]CC#CN(C)C + [H] | 455 |
| C-H | [CH]=CCC#CN(C)C + [H] | 468 |
| C-N | [C]#CCC=C + C[N]C | 469 |

COC(=O)CCc1cccc(N)c1

| bond | radicals formed | bond dissociation enthalpy (kJ/mol) |
| --- | --- | --- |
| C-C | [CH2]C(=O)OC + [CH2]c1cccc(N)c1 | 312 |
| C-O | [CH3] + Nc1cccc(CCC([O])=O)c1 | 368 |
| C-H | COC(=O)C[CH]c1cccc(N)c1 + [H] | 375 |
| N-H | COC(=O)CCc1cccc([NH])c1 + [H] | 380 |
| C-H | COC(=O)[CH]Cc1cccc(N)c1 + [H] | 394 |
| C-C | CO[C]=O + [CH2]Cc1cccc(N)c1 | 397 |
| C-H | [CH2]OC(=O)CCc1cccc(N)c1 + [H] | 416 |
| C-O | C[O] + Nc1cccc(CC[C]=O)c1 | 420 |
| C-C | [CH2]CC(=O)OC + Nc1c[c]ccc1 | 432 |
| C-N | COC(=O)CCc1c[c]ccc1 + [NH2] | 436 |
| C-H | COC(=O)CCc1c[c]cc(N)c1 + [H] | 470 |
| C-H | COC(=O)CCc1cc[c]c(N)c1 + [H] | 474 |
| C-H | COC(=O)CCc1[c]ccc(N)c1 + [H] | 475 |
| C-H | COC(=O)CCc1[c]c(N)ccc1 + [H] | 476 |

C#CC(=O)CCOC

| bond | radicals formed | bond dissociation enthalpy (kJ/mol) |
| --- | --- | --- |
| C-C | C#CC([CH2])=O + [CH2]OC | 337 |
| C-C | C#C[C]=O + [CH2]COC | 353 |
| C-O | C#CC(=O)CC[O] + [CH3] | 353 |
| C-O | C#CC(=O)C[CH2] + C[O] | 357 |
| C-H | C#CC(=O)[CH]COC + [H] | 386 |
| C-H | C#CC(=O)C[CH]OC + [H] | 399 |
| C-H | C#CC(=O)CCO[CH2] + [H] | 404 |
| C-C | [C]#C + COCC[C]=O | 482 |
| C-H | [C]#CC(=O)CCOC + [H] | 553 |

CN(C)c1nc(C(C)(C)C)cs1

| bond | radicals formed | bond dissociation enthalpy (kJ/mol) |
| --- | --- | --- |
| C-N | [CH3] + C[N]c1nc(C(C)(C)C)cs1 | 291 |
| C-C | C[C](C)c1csc(N(C)C)n1 + [CH3] | 318 |
| C-H | [CH2]N(C)c1nc(C(C)(C)C)cs1 + [H] | 385 |
| C-N | C[N]C + CC(C)(C)c1cs[c]n1 | 414 |
| C-H | [CH2]C(C)(C)c1csc(N(C)C)n1 + [H] | 430 |
| C-C | CN(C)c1n[c]cs1 + C[C](C)C | 433 |
| C-H | CN(C)c1nc(C(C)(C)C)[c]s1 + [H] | 494 |

C=CCC(=O)CP(C)C

| bond | radicals formed | bond dissociation enthalpy (kJ/mol) |
| --- | --- | --- |
| C-C | [CH2]C=C + CP(C)C[C]=O | 288 |
| C-P | [CH2]C(=O)CC=C + C[P]C | 288 |
| C-P | C=CCC(=O)C[P]C + [CH3] | 310 |
| C-C | C=CC[C]=O + [CH2]P(C)C | 335 |
| C-H | C=C[CH]C(=O)CP(C)C + [H] | 338 |
| C-H | C=CCC(=O)[CH]P(C)C + [H] | 374 |
| C-C | [CH]=C + [CH2]C(=O)CP(C)C | 396 |
| C-H | [CH2]P(C)CC(=O)CC=C + [H] | 414 |
| C-H | C=[C]CC(=O)CP(C)C + [H] | 455 |
| C-H | [CH]=CCC(=O)CP(C)C + [H] | 465 |

CN1CC(Oc2cncc3ccccc23)CCC1C#N

| bond | radicals formed | bond dissociation enthalpy (kJ/mol) |
| --- | --- | --- |
| C-O | CN1C[CH]CCC1C#N + [O]c1cncc2ccccc12 | 260 |
| C-N | [CH3] + N#CC1CCC(Oc2cncc3ccccc23)C[N]1 | 344 |
| C-H | CN1CC(Oc2cncc3ccccc23)CC[C]1C#N + [H] | 345 |
| C-H | CN1[CH]C(Oc2cncc3ccccc23)CCC1C#N + [H] | 391 |
| C-H | [CH2]N1CC(Oc2cncc3ccccc23)CCC1C#N + [H] | 395 |
| C-H | CN1C[C](Oc2cncc3ccccc23)CCC1C#N + [H] | 409 |
| C-H | CN1CC(Oc2cncc3ccccc23)[CH]CC1C#N + [H] | 420 |
| C-H | CN1CC(Oc2cncc3ccccc23)C[CH]C1C#N + [H] | 424 |
| C-O | CN1CC([O])CCC1C#N + [c]1cncc2ccccc12 | 424 |
| C-H | CN1CC(Oc2cn[c]c3ccccc23)CCC1C#N + [H] | 441 |
| C-H | CN1CC(Oc2[c]ncc3ccccc23)CCC1C#N + [H] | 447 |
| C-C | CN1[CH]CCC(Oc2cncc3ccccc23)C1 + [C]#N | 464 |
| C-H | CN1CC(Oc2cncc3cc[c]cc23)CCC1C#N + [H] | 472 |
| C-H | CN1CC(Oc2cncc3c[c]ccc23)CCC1C#N + [H] | 472 |
| C-H | CN1CC(Oc2cncc3[c]cccc23)CCC1C#N + [H] | 475 |
| C-H | CN1CC(Oc2cncc3ccc[c]c23)CCC1C#N + [H] | 475 |

CS(=O)(=O)c1ncccc1CN

| bond | radicals formed | bond dissociation enthalpy (kJ/mol) |
| --- | --- | --- |
| C-S | [CH3] + NCc1cccnc1[S](=O)=O | 310 |
| C-N | [CH2]c1cccnc1S(C)(=O)=O + [NH2] | 315 |
| C-S | C[S](=O)=O + NCc1[c]nccc1 | 321 |
| C-H | CS(=O)(=O)c1ncccc1[CH]N + [H] | 335 |
| C-C | CS(=O)(=O)c1[c]cccn1 + [CH2]N | 416 |
| N-H | CS(=O)(=O)c1ncccc1C[NH] + [H] | 417 |
| C-H | [CH2]S(=O)(=O)c1ncccc1CN + [H] | 440 |
| C-H | CS(=O)(=O)c1n[c]ccc1CN + [H] | 455 |
| C-H | CS(=O)(=O)c1ncc[c]c1CN + [H] | 470 |
| C-H | CS(=O)(=O)c1nc[c]cc1CN + [H] | 475 |